## Computed conformers (gas phase, atoms numbered as in the SMILES, hydrogens last, from a machine-learned potential, ±0.4 kJ/mol)

### NS(=O)(=O)[C@H]1N[C@H]2CCC[C@H]2N[C@@H]2CCCN[C@H]21

conformer,shape,energy above the lowest (kJ/mol)
1,H19-N1-S2-O3 -165°; N1-S2-C5-N6 -69°; N12 on C13 equatorial; C5 on C18 equatorial; hydrogen bond N1-H···N17 2.07 Å,0.00
2,H19-N1-S2-O3 169°; N1-S2-C5-N6 -60°; N12 on C13 equatorial; C5 on C18 equatorial; hydrogen bond N1-H···N17 2.25 Å,0.19
3,H19-N1-S2-O3 -59°; N1-S2-C5-N6 -163°; N12 on C13 equatorial; C5 on C18 equatorial; hydrogen bond N1-H···N17 2.13 Å,0.30
4,H19-N1-S2-O3 19°; N1-S2-C5-N6 59°; N12 on C13 equatorial; C5 on C18 equatorial; hydrogen bond N17-H···O3 2.29 Å,1.44
5,H19-N1-S2-O3 174°; N1-S2-C5-N6 -46°; N12 on C13 equatorial; C5 on C18 equatorial; hydrogen bond N17-H···O4 2.15 Å,6.22

### NS(=O)(=O)[C@H]1N[C@H]2CCC[C@@H]2N[C@H]2CCCN[C@H]12

conformer,shape,energy above the lowest (kJ/mol)
1,H19-N1-S2-O3 -44°; N1-S2-C5-N6 -75°; N12 on C13 equatorial; C5 on C18 equatorial; hydrogen bond N1-H···N17 2.13 Å; hydrogen bond N6-H···O3 2.21 Å,0.00
2,H19-N1-S2-O3 -97°; N1-S2-C5-N6 -72°; N12 on C13 equatorial; C5 on C18 equatorial; hydrogen bond N1-H···N17 2.27 Å; hydrogen bond N6-H···O4 2.26 Å,8.06
3,H19-N1-S2-O3 27°; N1-S2-C5-N6 64°; N12 on C13 equatorial; C5 on C18 equatorial; hydrogen bond N17-H···O4 2.08 Å,10.83
4,H19-N1-S2-O3 -167°; N1-S2-C5-N6 152°; N12 on C13 equatorial; C5 on C18 equatorial; hydrogen bond N6-H···O3 2.25 Å,17.10

### FC(F)(F)[C@H]1O[C@H]1Oc1ccccc1

conformer,shape,energy above the lowest (kJ/mol)
1,F1-C2-C5-O6 -152°; O6-C7-O8-C9 -86°; C7-O8-C9-C10 -160°,0.00
2,F1-C2-C5-O6 -37°; O6-C7-O8-C9 169°; C7-O8-C9-C10 163°,8.16
3,F1-C2-C5-O6 92°; O6-C7-O8-C9 -179°; C7-O8-C9-C10 -106°,15.04